Relaxed molecules, calculated positions (nm). Atoms in the order of the SMILES, hydrogens last

**O=C1NC[C@H]1O**

atom x y z
O1 0.1700 0.1334 -0.0751
C2 0.0797 0.0565 -0.0558
N3 0.0464 -0.0657 -0.1070
C4 -0.0635 -0.0908 -0.0129
C5 -0.0414 0.0525 0.0396
O6 -0.0107 0.0582 0.1762
H7 0.0966 -0.1265 -0.1696
H8 -0.0409 -0.1657 0.0626
H9 -0.1592 -0.1105 -0.0605
H10 -0.1206 0.1223 0.0117
H11 0.0433 0.1364 0.1907

Bonds of each atom but hydrogen, with their lengths:
O1: C2 0.1202
C2: O1 0.1202, N3 0.1366, C5 0.1542
N3: C2 0.1366, C4 0.1468, H7 0.1007
C4: N3 0.1468, C5 0.1542, H8 0.1087, H9 0.1087
C5: C2 0.1542, C4 0.1542, O6 0.1401, H10 0.1092
O6: C5 0.1401, H11 0.0961

Angles: O1–C2–N3 134°, O1–C2–C5 135°, N3–C2–C5 91°, C2–N3–C4 95°, N3–C4–C5 87°, C2–C5–C4 86°, C2–C5–O6 115°, C4–C5–O6 114°

**C#CCCN(C=O)CC1CCC1**

atom x y z
C1 0.0049 0.1540 0.3575
C2 -0.0210 0.0394 0.3306
C3 -0.0509 -0.0993 0.2955
C4 -0.0059 -0.1348 0.1536
N5 -0.0743 -0.0561 0.0528
C6 -0.2020 -0.0885 0.0226
O7 -0.2637 -0.1806 0.0732
C8 -0.0059 0.0542 -0.0123
C9 0.0973 0.0091 -0.1142
C10 0.1488 0.1281 -0.1988
C11 0.0474 0.0894 -0.3089
C12 0.0342 -0.0498 -0.2426
H13 0.0271 0.2549 0.3826
H14 -0.0013 -0.1660 0.3662
H15 -0.1581 -0.1172 0.3031
H16 0.1011 -0.1183 0.1427
H17 -0.0274 -0.2401 0.1358
H18 -0.2460 -0.0223 -0.0537
H19 0.0412 0.1163 0.0641
H20 -0.0817 0.1154 -0.0615
H21 0.1735 -0.0520 -0.0659
H22 0.2516 0.1131 -0.2314
H23 0.1401 0.2271 -0.1544
H24 -0.0447 0.1470 -0.3016
H25 0.0820 0.0923 -0.4119
H26 -0.0655 -0.0929 -0.2334
H27 0.0995 -0.1230 -0.2896

Bonds of each atom but hydrogen, with their lengths:
C1: C2 0.1205, H13 0.1063
C2: C1 0.1205, C3 0.1462
C3: C2 0.1462, C4 0.1530, H14 0.1091, H15 0.1089
C4: C3 0.1530, N5 0.1450, H16 0.1088, H17 0.1089
N5: C4 0.1450, C6 0.1352, C8 0.1452
C6: N5 0.1352, O7 0.1219, H18 0.1102
O7: C6 0.1219
C8: N5 0.1452, C9 0.1519, H19 0.1091, H20 0.1091
C9: C8 0.1519, C10 0.1548, C12 0.1547, H21 0.1090
C10: C9 0.1548, C11 0.1546, H22 0.1089, H23 0.1088
C11: C10 0.1546, C12 0.1547, H24 0.1089, H25 0.1087
C12: C9 0.1547, C11 0.1547, H26 0.1090, H27 0.1088

Angles: C1–C2–C3 179°, C2–C3–C4 112°, C3–C4–N5 112°, C4–N5–C6 118°, C4–N5–C8 120°, C6–N5–C8 122°, N5–C6–O7 125°, N5–C8–C9 113°, C8–C9–C10 111°, C8–C9–C12 113°, C10–C9–C12 89°, C9–C10–C11 89°, C10–C11–C12 89°, C9–C12–C11 89°